Reaction enthalpies from bond strengths, computed (gas phase, 298.15 K, bond dissociation enthalpies in kcal/mol, from a machine-learned potential, ±0.5 kcal/mol):

CC(=O)NC1(C)CCC1 + CCl (chloromethane) → CNC(C)=O (N-methylacetamide) + CC1(Cl)CCC1: ΔH -0.6 kcal/mol
  broken: N-C in CC(=O)NC1(C)CCC1 97.0, C-Cl in CCl (chloromethane) 83.6
  formed: N-C in CNC(C)=O (N-methylacetamide) 94.3, C-Cl in CC1(Cl)CCC1 86.9